Computed reaction enthalpies from bond strengths (gas phase, 298.15 K, bond dissociation enthalpies in kJ/mol, machine-learned potential, ±3 kJ/mol)

C(C=CC1CO1)=CCc1ccccc1 + hydrogen chloride (Cl) -> Clc1ccccc1CC=CC=CC1CO1 + hydrogen ([H][H]); broken C-H in C(C=CC1CO1)=CCc1ccccc1 472, Cl-H in hydrogen chloride (Cl) 431; formed C-Cl in Clc1ccccc1CC=CC=CC1CO1 405, H-H in hydrogen ([H][H]) 435; ΔH 903 - 840 = 63 kJ/mol

CC(C)(C)N1CCC(C(F)(F)F)C1 + bromine (BrBr) -> FC(F)(F)C1CCN(Br)C1 + CC(C)(C)Br; broken N-C in CC(C)(C)N1CCC(C(F)(F)F)C1 316, Br-Br in bromine (BrBr) 192; formed N-Br in FC(F)(F)C1CCN(Br)C1 190, C-Br in CC(C)(C)Br 297; ΔH 508 - 487 = 21 kJ/mol